# Computed conformers (isolated molecules, atoms numbered as in the SMILES, hydrogens last, from a machine-learned potential, ±0.1 kcal/mol)

## C=C(O)CC(=O)O

conformer	shape	relative energy (kcal/mol)
1	C1-C2-O3-H10 156°; C1-C2-C4-C5 -134°; C2-C4-C5-O6 -37°; C4-C5-O7-H13 177°; hydrogen bond O3-H···O6 1.91 Å	0.00
2	C1-C2-O3-H10 -160°; C1-C2-C4-C5 118°; C2-C4-C5-O6 -118°; C4-C5-O7-H13 -178°	2.01
3	C1-C2-O3-H10 -6°; C1-C2-C4-C5 110°; C2-C4-C5-O6 -18°; C4-C5-O7-H13 178°	2.08
4	C1-C2-O3-H10 5°; C1-C2-C4-C5 -115°; C2-C4-C5-O6 140°; C4-C5-O7-H13 4°	3.15

## C=C(O)CC1CCC1

conformer	shape	relative energy (kcal/mol)
1	C1-C2-O3-H11 1°; C1-C2-C4-C5 -111°; C2-C4-C5-C6 173°	0.00
2	C1-C2-O3-H11 0°; C1-C2-C4-C5 4°; C2-C4-C5-C6 175°	0.35
3	C1-C2-O3-H11 0°; C1-C2-C4-C5 -3°; C2-C4-C5-C6 -75°	0.98
4	C1-C2-O3-H11 0°; C1-C2-C4-C5 -101°; C2-C4-C5-C6 55°	1.22
5	C1-C2-O3-H11 -177°; C1-C2-C4-C5 -111°; C2-C4-C5-C6 174°	1.79

## C=C(O)CC=O

conformer	shape	relative energy (kcal/mol)
1	C1-C2-O3-H9 150°; C1-C2-C4-C5 -134°; C2-C4-C5-O6 -26°; hydrogen bond O3-H···O6 1.93 Å	0.00
2	C1-C2-O3-H9 -2°; C1-C2-C4-C5 112°; C2-C4-C5-O6 -136°	0.55
3	C1-C2-O3-H9 -179°; C1-C2-C4-C5 17°; C2-C4-C5-O6 -121°	3.36
4	C1-C2-O3-H9 -162°; C1-C2-C4-C5 -102°; C2-C4-C5-O6 140°	3.47

## C=C(O)CCCO

conformer	shape	relative energy (kcal/mol)
1	C1-C2-O3-H10 174°; C1-C2-C4-C5 -104°; C2-C4-C5-C6 -50°; C4-C5-C6-O7 -50°; C5-C6-O7-H17 -171°; hydrogen bond O3-H···O7 1.94 Å	0.00
2	C1-C2-O3-H10 172°; C1-C2-C4-C5 -120°; C2-C4-C5-C6 -100°; C4-C5-C6-O7 63°; C5-C6-O7-H17 -169°; hydrogen bond O3-H···O7 1.80 Å	0.33
3	C1-C2-O3-H10 -1°; C1-C2-C4-C5 98°; C2-C4-C5-C6 53°; C4-C5-C6-O7 54°; C5-C6-O7-H17 -78°	0.44
4	C1-C2-O3-H10 2°; C1-C2-C4-C5 119°; C2-C4-C5-C6 -51°; C4-C5-C6-O7 -55°; C5-C6-O7-H17 80°	0.88
5	C1-C2-O3-H10 0°; C1-C2-C4-C5 -115°; C2-C4-C5-C6 178°; C4-C5-C6-O7 -61°; C5-C6-O7-H17 -65°	1.66

## C=C(O)CCCl

conformer	shape	relative energy (kcal/mol)
1	C1-C2-O3-H9 3°; C1-C2-C4-C5 -122°; C2-C4-C5-Cl6 65°	0.00
2	C1-C2-O3-H9 0°; C1-C2-C4-C5 -116°; C2-C4-C5-Cl6 -180°	0.02
3	C1-C2-O3-H9 0°; C1-C2-C4-C5 0°; C2-C4-C5-Cl6 -180°	0.78
4	C1-C2-O3-H9 -166°; C1-C2-C4-C5 114°; C2-C4-C5-Cl6 73°	1.09
5	C1-C2-O3-H9 177°; C1-C2-C4-C5 0°; C2-C4-C5-Cl6 180°	2.40

## C=C(O)CCO

conformer	shape	relative energy (kcal/mol)
1	C1-C2-O3-H9 166°; C1-C2-C4-C5 -125°; C2-C4-C5-O6 -68°; C4-C5-O6-H14 170°; hydrogen bond O3-H···O6 1.91 Å	0.00
2	C1-C2-O3-H9 -1°; C1-C2-C4-C5 121°; C2-C4-C5-O6 73°; C4-C5-O6-H14 -51°	0.51
3	C1-C2-O3-H9 2°; C1-C2-C4-C5 15°; C2-C4-C5-O6 66°; C4-C5-O6-H14 -54°	1.41
4	C1-C2-O3-H9 0°; C1-C2-C4-C5 -117°; C2-C4-C5-O6 179°; C4-C5-O6-H14 176°	1.99
5	C1-C2-O3-H9 0°; C1-C2-C4-C5 -116°; C2-C4-C5-O6 -178°; C4-C5-O6-H14 -67°	2.16